**Computed proton affinities (gas phase, 298.15 K, from a machine-learned potential, ±1.9 kJ/mol)**

O=C1OC(CO)CC1O:

ion formed: atom | proton affinity (kJ/mol)
OCC1CC(O)C(=[OH+])O1: O | 847.5
O=C1OC(CO)CC1[OH2+]: O | 815.9
O=C1OC(C[OH2+])CC1O: O | 815.4
O=C1[OH+]C(CO)CC1O: O | 772.2

O=C1OC(CO)CC1S:

OCC1CC(S)C(=[OH+])O1: O | 854.4
O=C1OC(C[OH2+])CC1S: O | 803.8
O=C1OC(CO)CC1[SH2+]: S | 794.1
O=C1[OH+]C(CO)CC1S: O | 779.1

O=C1OC(Cl)CC1O:

OC1CC(Cl)OC1=[OH+]: O | 799.0
O=C1OC(Cl)CC1[OH2+]: O | 734.8

O=C1OC(F)CC1CO:

OCC1CC(F)OC1=[OH+]: O | 834.7

O=C1OC(F)CC1F:

[OH+]=C1OC(F)CC1F: O | 770.4

O=C1OC(O)CC1CO:

OCC1CC(O)OC1=[OH+]: O | 866.3
O=C1OC([OH2+])CC1CO: O | 820.5
O=C1[OH+]C(O)CC1CO: O | 769.0

O=C1OC(O)CC1F:

OC1CC(F)C(=[OH+])O1: O | 808.0
O=C1OC([OH2+])CC1F: O | 739.0

O=C1OC(S)CC1Br:

[OH+]=C1OC(S)CC1Br: O | 818.2
O=C1OC([SH2+])CC1Br: S | 761.2
O=C1[OH+]C(S)CC1Br: O | 744.2

O=C1OC(S)CC1Cl:

[OH+]=C1OC(S)CC1Cl: O | 815.9
O=C1OC([SH2+])CC1Cl: S | 757.9
O=C1[OH+]C(S)CC1Cl: O | 739.5

O=C1OC(S)CC1O:

OC1CC(S)OC1=[OH+]: O | 822.7
O=C1OC([SH2+])CC1O: S | 768.3
O=C1OC(S)CC1[OH2+]: O | 760.0
O=C1[OH+]C(S)CC1O: O | 745.1

O=CC1CC(S)OC1=O:

O=CC1CC(S)OC1=[OH+]: O | 828.3
O=CC1CC([SH2+])OC1=O: S | 775.5
O=CC1CC(S)[OH+]C1=O: O | 740.7

O=CC1CCC(=O)O1:

O=CC1CCC(=[OH+])O1: O | 826.4
O=C1CCC(C=[OH+])O1: O | 774.2
O=CC1CCC(=O)[OH+]1: O | 765.6